Reaction thermochemistry (computed, gas phase, 298.15 K, machine-learned potential, ±4 kJ/mol):

reaction,ΔH (kJ/mol),ΔG (kJ/mol)
O=C(NC([N+](=O)[O-])C(F)(F)F)c1ccccc1 + nitric acid (O[N+](=O)[O-]) = O=C(NC([N+](=O)[O-])C(F)(F)F)c1ccc([N+](=O)[O-])cc1 + water (O),-117.4,-110.6
O=C(NC([N+](=O)[O-])C(F)(F)F)c1ccccc1 + nitric acid (O[N+](=O)[O-]) = O=C(NC([N+](=O)[O-])C(F)(F)F)c1ccccc1[N+](=O)[O-] + water (O),-99.1,-91.6